Reaction thermochemistry (computed, gas phase, 298.15 K, ±0.03 eV)

reaction: type, heat of reaction (eV), ΔG (eV), log10 K
CC(=O)NC=CC=CC=O + [H][H] ⇌ CC(=O)NCCC=CC=O: hydrogenation of the C=C bond, -0.910, -0.550, 9.3
CC(=O)NC=CC=CC=O + O ⇌ CC(=O)NC=CC=CC(O)O: hydration of the carbonyl group, -0.100, 0.374, -6.3
CC(=O)NC=CC=CC=O + O ⇌ CC(=O)NC(O)CC=CC=O: addition of water to the C=C bond, -0.384, 0.111, -1.9
CC(=O)NC=CC=CC=O + C=C ⇌ CC(=O)NC1C=CC(C=O)CC1: Diels-Alder reaction with ethylene, -1.415, -0.822, 13.9
CC(C)C=CC=CC=O + Br ⇌ CC(C)CC(Br)C=CC=O: addition of hydrogen bromide to the C=C bond, -0.473, 0.008, -0.1
CC(C)C=CC=CC=O + [H][H] ⇌ CC(C)CCC=CC=O: hydrogenation of the C=C bond, -1.009, -0.633, 10.7
CC(C)C=CC=CC=O + [H][H] ⇌ CC(C)C=CCCC=O: hydrogenation of the C=C bond, -0.900, -0.527, 8.9
CC(C)C=CC=CC=O + O ⇌ CC(C)C=CC=CC(O)O: hydration of the carbonyl group, -0.095, 0.392, -6.6